# Conformers (computed, isolated molecules, atoms numbered as in the SMILES, hydrogens last, ±0.4 kJ/mol)

## CC(=O)N/C=C\[C@@H]1C[C@@H]1CF

{"conformer": "1", "shape": "C1-C2-N4-C5 171°; C2-N4-C5-C6 -177°; C5-C6-C7-C8 137°; C8-C9-C10-F11 -165°", "delta_e_kj_per_mol": 0.00}
{"conformer": "2", "shape": "C1-C2-N4-C5 -178°; C2-N4-C5-C6 179°; C5-C6-C7-C8 -58°; C8-C9-C10-F11 -152°", "delta_e_kj_per_mol": 4.77}
{"conformer": "3", "shape": "C1-C2-N4-C5 178°; C2-N4-C5-C6 179°; C5-C6-C7-C8 -53°; C8-C9-C10-F11 79°", "delta_e_kj_per_mol": 7.91}
{"conformer": "4", "shape": "C1-C2-N4-C5 -179°; C2-N4-C5-C6 -180°; C5-C6-C7-C8 148°; C8-C9-C10-F11 83°", "delta_e_kj_per_mol": 8.99}

## CC(=O)N/C=C\[C@@H]1C[C@H]1CF

{"conformer": "1", "shape": "C1-C2-N4-C5 177°; C2-N4-C5-C6 -180°; C5-C6-C7-C8 133°; C8-C9-C10-F11 145°", "delta_e_kj_per_mol": 0.00}
{"conformer": "2", "shape": "C1-C2-N4-C5 -1°; C2-N4-C5-C6 179°; C5-C6-C7-C8 133°; C8-C9-C10-F11 145°", "delta_e_kj_per_mol": 13.82}
{"conformer": "3", "shape": "C1-C2-N4-C5 178°; C2-N4-C5-C6 180°; C5-C6-C7-C8 -58°; C8-C9-C10-F11 -78°", "delta_e_kj_per_mol": 13.87}
{"conformer": "4", "shape": "C1-C2-N4-C5 -178°; C2-N4-C5-C6 -179°; C5-C6-C7-C8 127°; C8-C9-C10-F11 -81°", "delta_e_kj_per_mol": 15.77}
{"conformer": "5", "shape": "C1-C2-N4-C5 2°; C2-N4-C5-C6 179°; C5-C6-C7-C8 -58°; C8-C9-C10-F11 151°", "delta_e_kj_per_mol": 18.50}

## CC(=O)N/C=C/[C@@H]1C[C@@H]1O

{"conformer": "1", "shape": "C1-C2-N4-C5 178°; C2-N4-C5-C6 -180°; C5-C6-C7-C8 -147°; C8-C9-O10-H21 -145°", "delta_e_kj_per_mol": 0.00}
{"conformer": "2", "shape": "C1-C2-N4-C5 -178°; C2-N4-C5-C6 178°; C5-C6-C7-C8 -149°; C8-C9-O10-H21 -145°", "delta_e_kj_per_mol": 0.09}
{"conformer": "3", "shape": "C1-C2-N4-C5 -177°; C2-N4-C5-C6 180°; C5-C6-C7-C8 -141°; C8-C9-O10-H21 74°", "delta_e_kj_per_mol": 1.98}
{"conformer": "4", "shape": "C1-C2-N4-C5 -179°; C2-N4-C5-C6 179°; C5-C6-C7-C8 -14°; C8-C9-O10-H21 -56°", "delta_e_kj_per_mol": 4.49}
{"conformer": "5", "shape": "C1-C2-N4-C5 0°; C2-N4-C5-C6 -180°; C5-C6-C7-C8 -148°; C8-C9-O10-H21 -144°", "delta_e_kj_per_mol": 6.23}